# Calculated enthalpies of isomers of C7H13ClSi (gas phase, 298.15 K, ±0.008 eV)

| isomer | ΔH relative to the lowest isomer listed (eV) |
| --- | --- |
| C=C(Cl)/C=C\[Si](C)(C)C | 0.219 |
| C=C(Cl)/C=C/[Si](C)(C)C | 0.000 |